Bonds broken and formed (computed, gas phase, 298.15 K, bond dissociation enthalpies in kcal/mol, ±0.5 kcal/mol):

N#CCc1cc[nH]c(=O)c1 + Cl (hydrogen chloride) → N#CC(Cl)c1cc[nH]c(=O)c1 + [H][H] (hydrogen); broken C-H in N#CCc1cc[nH]c(=O)c1 84.0, Cl-H in Cl (hydrogen chloride) 103.0; formed C-Cl in N#CC(Cl)c1cc[nH]c(=O)c1 61.2, H-H in [H][H] (hydrogen) 104.1; ΔH 187.0 - 165.3 = 21.7 kcal/mol